Reaction thermochemistry, calculated (isolated molecules, 298.15 K, ±0.6 kcal/mol):

reaction: reaction enthalpy (kcal/mol) | Gibbs energy of reaction (kcal/mol)
C#CC(C)CCCC + C (methane) -> C#CC (propyne) + CCCCCC (hexane): 3.7 | 2.7
C#CC(C)CCCC + C (methane) -> C#CC(C)C (isopropylacetylene) + CCCC (butane): 3.0 | 1.6
C#CC(C)CCCC + ClCl (chlorine) -> C#CC(C)C(Cl)CCC + Cl (hydrogen chloride): -30.3 | -29.1
C#CC(C)CCCC + [H][H] (hydrogen) -> C=CC(C)CCCC: -39.9 | -31.2
C=CCNC=CC(F)F + Cl (hydrogen chloride) -> CC(Cl)CNC=CC(F)F: -18.7 | -7.5
C=CCNC=CC(F)F + ClCl (chlorine) -> C=CC(Cl)NC=CC(F)F + Cl (hydrogen chloride): -31.0 | -29.9
C=CCNC=CC(F)F + Br (hydrogen bromide) -> CC(Br)CNC=CC(F)F: -20.6 | -9.2
C=CCNC=CC(F)F + Cl (hydrogen chloride) -> C=CCNC(Cl)CC(F)F: -15.1 | -4.1